Bond strengths of C=CC=C(C(N)=O)C(=O)c1ccc([N+](=O)[O-])cc1, computed (gas phase, 298.15 K, some bonds left out, ±3 kJ/mol)

bond	radicals formed	bond dissociation enthalpy (kJ/mol)
C-C	vinyl radical ([CH]=C) + [CH]=C(C(N)=O)C(=O)c1ccc([N+](=O)[O-])cc1	490.4
C-C	C=CC=[C]C(=O)c1ccc([N+](=O)[O-])cc1 + N[C]=O	404.5
C-N	C=CC=C([C]=O)C(=O)c1ccc([N+](=O)[O-])cc1 + amino radical ([NH2])	420.8
C-C	C=CC=[C]C(N)=O + O=[C]c1ccc([N+](=O)[O-])cc1	402.8
C-C	C=CC=C([C]=O)C(N)=O + O=[N+]([O-])c1cc[c]cc1	397.0
C-H	[CH]=CC=C(C(N)=O)C(=O)c1ccc([N+](=O)[O-])cc1 + hydrogen atom ([H])	467.3
C-H	C=[C]C=C(C(N)=O)C(=O)c1ccc([N+](=O)[O-])cc1 + hydrogen atom ([H])	403.5
C-H	C=C[C]=C(C(N)=O)C(=O)c1ccc([N+](=O)[O-])cc1 + hydrogen atom ([H])	427.4
N-H	C=CC=C(C([NH])=O)C(=O)c1ccc([N+](=O)[O-])cc1 + hydrogen atom ([H])	479.1
C-H	C=CC=C(C(N)=O)C(=O)c1[c]cc([N+](=O)[O-])cc1 + hydrogen atom ([H])	473.9
C-H	C=CC=C(C(N)=O)C(=O)c1c[c]c([N+](=O)[O-])cc1 + hydrogen atom ([H])	484.2